**Geometry and vibrations of CC[C@H]1C[C@H](Br)C(=O)O1, C6H9BrO2 (calculated, gas phase, Å, at the energy minimum)**

Harmonic vibrations (cm^-1): 61, 109, 120, 151, 186, 232, 285, 392, 454, 499, 576, 627, 682, 760, 789, 854, 924, 961, 993, 1003, 1052, 1086, 1135, 1160, 1199, 1217, 1240, 1265, 1306, 1314, 1358, 1386, 1422, 1430, 1480, 1486, 1508, 1517, 1852, 3036, 3042, 3046, 3052, 3082, 3120, 3136, 3141, 3174
Zero-point energy: 382 kJ/mol
Entropy at 298.15 K (vibrations below 60 cm^-1 counted as 60): 403.7 J/(mol K)
Rotational constants (GHz): 2.014, 0.664, 0.572

18
C6H9BrO2
H -0.3576 -1.5114 1.2450
H 2.0116 0.0301 0.9697
C 1.5167 2.0526 0.3948
C 0.2601 -0.0535 -0.2080
O -3.1469 0.1953 -0.7075
H 0.6334 2.6690 0.2426
H 0.5780 0.6675 1.7616
C 1.1217 0.6450 0.8151
H 0.7458 -0.0496 -1.1870
Br -1.2446 -2.1348 -2.4094
C -0.1743 -1.4659 0.1686
H 0.5540 -2.2249 -0.1013
H 2.1360 2.5244 1.1549
O -0.9840 0.6740 -0.3517
C -1.4959 -1.5973 -0.5529
H -2.2162 -2.2876 -0.1340
C -2.0194 -0.1686 -0.5633
H 2.0819 2.0357 -0.5372